Enthalpies of isomers, calculated (gas phase, 298.15 K):

C11H8FNO (±0.6 kcal/mol)

isomer                       ΔH relative to the lowest isomer listed (kcal/mol)
N#CCCC(=C=O)c1ccc(F)cc1      33.2
N#C/C=C/C(=O)Cc1ccc(F)cc1    29.4
N#Cc1ccc(CC(=O)/C=C/F)cc1    29.0
N#Cc1ccc(/C=C/C(=O)CF)cc1    28.2
Fc1ncccc1Oc1ccccc1           19.3
O=c1ccn(-c2ccc(F)cc2)cc1     17.9
O=c1cc(-c2ccc(F)cc2)cc[nH]1  0.9
Oc1cc(-c2ccc(F)cc2)ccn1      0.0

C13H16ClNO3S (±0.3 kcal/mol)

isomer                                         ΔH relative to the lowest isomer listed (kcal/mol)
C=CCO[C@@H]1Cc2c(cccc2S(N)(=O)=O)[C@H](Cl)C1   1.9
C=CCO[C@@H]1Cc2c(cccc2S(N)(=O)=O)[C@@H](Cl)C1  0.0

C13H13N5 (±0.8 kcal/mol)

isomer                                ΔH relative to the lowest isomer listed (kcal/mol)
Cc1ccc2nccnc2c1N(C)c1ccn[nH]1         12.1
C(=N\[C@@H]1NCNc2ncncc21)/c1ccccc1    0.6
Cc1cnc2c(c1)C[C@@H](/C=C/c1ncncn1)N2  0.0

C9H10BN (±0.5 kcal/mol)

isomer            ΔH relative to the lowest isomer listed (kcal/mol)
C#CBCc1ccc(N)cc1  33.3
Cc1ccc(CBC#N)cc1  0.0